Calculated isomers of C11H14ClF2N5O4S (isolated molecules, 298.15 K, ±0.3 kcal/mol)

isomer	ΔH relative to the lowest isomer listed (kcal/mol)
CN[C@]1(C(F)F)C[C@](OC)(OC(=O)c2ncsn2)[C@@H](Cl)N1/C=N\O	2.2
CN[C@]1(C(F)F)C[C@](OC)(OC(=O)c2ncsn2)[C@H](Cl)N1/C=N\O	1.2
CN[C@]1(C(F)F)C[C@](OC)(OC(=O)c2ncsn2)[C@H](Cl)N1/C=N/O	1.5
CN[C@]1(C(F)F)C[C@](OC)(OC(=O)c2ncsn2)[C@@H](Cl)N1/C=N/O	0.0